Effects of one substituent (calculated, gas phase, 298.15 K, ±0.02 eV):

Bond dissociation enthalpy:

substituent: molecule, product, bond dissociation enthalpy (eV)
carboxy: O=C(O)c1ccc(O)cn1, O=C(O)c1ccc(O)[c]n1 + [H], 4.693
acetyl: CC(=O)c1ccc(O)cn1, CC(=O)c1ccc(O)[c]n1 + [H], 4.619
mercapto: Oc1ccc(S)nc1, Oc1[c]nc(S)cc1 + [H], 4.639
formyl: O=Cc1ccc(O)cn1, O=Cc1ccc(O)[c]n1 + [H], 4.633
cyano: N#Cc1ccc(O)cn1, N#Cc1ccc(O)[c]n1 + [H], 4.641

Proton affinity:

substituent: molecule, product, proton affinity (eV)
methyl: CC(O)C(=O)OCC1CC1, CC(O)C(=[OH+])OCC1CC1, 8.912
benzyl: O=C(OCC1CC1)C(O)Cc1ccccc1, OC(Cc1ccccc1)C(=[OH+])OCC1CC1, 9.037
isopropyl: CC(C)C(O)C(=O)OCC1CC1, CC(C)C(O)C(=[OH+])OCC1CC1, 8.966
cyano: N#CC(O)C(=O)OCC1CC1, N#CC(O)C(=[OH+])OCC1CC1, 8.277
tert-butyl: CC(C)(C)C(O)C(=O)OCC1CC1, CC(C)(C)C(O)C(=[OH+])OCC1CC1, 9.018

bromo: CCC(=O)C(=O)CBr, CCC(=[OH+])C(=O)CBr, 8.186
hydroxy: CCC(=O)C(=O)CO, CCC(=[OH+])C(=O)CO, 8.314
2-oxopropyl: CCC(=O)C(=O)CCC(C)=O, CCC(=[OH+])C(=O)CCC(C)=O, 8.937
H: CCC(=O)C(C)=O, CCC(=[OH+])C(C)=O, 8.292
carboxymethyl: CCC(=O)C(=O)CCC(=O)O, CCC(=[OH+])C(=O)CCC(=O)O, 8.800